# Electron affinities of radicals, calculated (isolated molecules, 298.15 K, ±0.5 kcal/mol)

| radical | anion | electron affinity (kcal/mol) |
| --- | --- | --- |
| [CH2]C(=O)c1coc(OC)n1 | [CH2-]C(=O)c1coc(OC)n1 | 47.3 |
| COc1nc(C([NH])=O)co1 | COc1nc(C([NH-])=O)co1 | 69.3 |
| COc1nc(C[NH])co1 | COc1nc(C[NH-])co1 | 23.1 |
| COc1nc(C[O])co1 | COc1nc(C[O-])co1 | 49.3 |